**Conformers of NC[C@@H]1N[C@@H]1c1cccs1 (computed, gas phase, atoms numbered as in the SMILES, hydrogens last, from a machine-learned potential, ±0.004 eV)**

conformer  shape                                                   relative energy (eV)
1          H11-N1-C2-C3 172°; N1-C2-C3-N4 155°; N4-C5-C6-C7 -172°  0.000
2          H11-N1-C2-C3 65°; N1-C2-C3-N4 -75°; N4-C5-C6-C7 -172°   0.006
3          H11-N1-C2-C3 64°; N1-C2-C3-N4 -76°; N4-C5-C6-C7 13°     0.010
4          H11-N1-C2-C3 -61°; N1-C2-C3-N4 -73°; N4-C5-C6-C7 10°    0.026
5          H11-N1-C2-C3 74°; N1-C2-C3-N4 163°; N4-C5-C6-C7 12°     0.083